**Enthalpies of homolysis of C=C=CF, calculated (gas phase, 298.15 K, ±0.4 kcal/mol)**

bond: radicals formed; enthalpy of homolysis (kcal/mol)
C-H: [CH]=C=CF + hydrogen atom, [H]; 89.0
C-F: [CH]=C=C + fluorine atom, [F]; 97.4
C-H: C=C=[C]F + hydrogen atom, [H]; 103.3